## Calculated electron affinities of radicals (gas phase, 298.15 K, from a machine-learned potential, ±2 kJ/mol)

radical	anion	electron affinity (kJ/mol)
CCCNC(=O)[CH]SC	CCCNC(=O)[CH-]SC	167.3
CCCNC(=O)[CH]S	CCCNC(=O)[CH-]S	174.0
[CH2]S(=O)CC(=O)NCCC	[CH2-]S(=O)CC(=O)NCCC	215.0
CCCNC(=O)[CH]S(C)=O	CCCNC(=O)[CH-]S(C)=O	240.0
CCCNC(=O)C[S]	CCCNC(=O)C[S-]	254.2
[CH2]S(=O)(=O)CC(=O)NCCC	[CH2-]S(=O)(=O)CC(=O)NCCC	260.3
CCC[N]C(=O)CSC	CCC[N-]C(=O)CSC	277.1
CCCNC(=O)[CH]S(C)(=O)=O	CCCNC(=O)[CH-]S(C)(=O)=O	290.8
CCC[N]C(=O)CS	CCC[N-]C(=O)CS	295.3
CCC[N]C(=O)CS(C)=O	CCC[N-]C(=O)CS(C)=O	323.9
CCC[N]C(=O)CS(C)(=O)=O	CCC[N-]C(=O)CS(C)(=O)=O	326.7